# Geometry (calculated, isolated molecules, Å, at the energy minimum)

46
C16H25N2O2P
C -3.4123 1.9678 1.0959
H 3.2435 2.2709 -2.3495
C -0.7634 -0.3713 -0.5898
C 1.1109 -1.0679 -1.9990
H -2.7731 2.8359 1.2763
H 0.8156 2.6452 -3.3928
C 1.2537 -0.0251 1.6959
O 2.8555 -2.4940 1.1667
C -2.7934 1.0607 0.0323
C 1.6601 -0.6464 0.3467
H 2.9762 -4.4436 0.4648
H -3.8272 2.1678 -1.5013
H 0.0343 -0.5657 3.3830
H -2.1505 2.6625 -1.2779
C 0.7643 -0.2365 -0.8460
C 0.4808 1.6951 -2.9763
H -2.5407 1.1693 -2.1428
P 1.2195 1.5562 -1.3039
N 1.4217 -1.6501 -2.9511
H 3.1150 0.5088 -2.4924
C 2.9936 -3.9023 1.4063
H -0.9649 -1.4003 -0.2857
H -0.6041 1.7226 -2.9230
C -1.3289 0.0745 1.8669
C -2.4333 -0.8643 2.1059
H 0.7971 0.8863 -3.6351
H 1.1718 1.0575 1.5822
H -0.0848 -1.6772 2.0487
H 2.0790 -0.2072 2.3837
C -2.8213 1.8004 -1.3024
H -1.4968 0.9225 2.5324
N -3.2892 -1.6198 2.2923
H -1.2517 -0.2448 -1.5544
C -0.0206 -0.6175 2.2958
C 2.9704 1.3569 -1.8217
H -4.3787 2.3349 0.7534
H 2.6793 -0.3233 0.1349
C 1.7362 -2.1529 0.5126
C -1.3656 0.6196 0.4203
H -3.4121 0.1622 -0.0561
H -3.5805 1.4587 2.0427
H 2.1833 -4.2568 2.0380
H -0.7560 1.5280 0.4301
O 0.9056 -2.9465 0.1531
H 3.9494 -4.0194 1.9030
H 3.6322 1.2686 -0.9625
SMILES: COC(=O)[C@@H]1CC[C@H](C#N)[C@H](C(C)C)C[C@@]1(C#N)P(C)C

22
C8H9N3O2
C 0.7844 -0.6473 -1.5865
N -0.4443 -0.9527 0.5189
C 0.1964 -0.1494 -0.4153
C 0.2666 1.2399 -0.1950
C 1.3947 0.2381 -2.4547
H 1.8549 -0.1216 -3.3633
N 0.8626 2.0818 -1.0477
H -2.0602 -2.1629 2.0876
H -0.5268 3.7199 1.8604
C -0.3259 1.8887 1.0230
C -0.6015 -2.3155 0.4914
H 1.8844 2.3106 -2.8130
O -0.9145 1.2580 1.9006
H -0.5870 -3.0483 2.4889
O -0.1914 -3.0352 -0.3992
C -1.3177 -2.8587 1.7031
H -0.8198 -0.4294 1.3054
C 1.4143 1.5953 -2.1525
N -0.1584 3.2185 1.0751
H 0.3284 3.6734 0.3231
H 0.7485 -1.7046 -1.7844
H -1.7877 -3.7986 1.4341
SMILES: CC(=O)Nc1cccnc1C(N)=O

24
C8H13NO2
H 0.6970 1.9670 -1.8282
O -2.6496 -1.2116 0.7985
H -1.1019 0.8791 -2.9067
H -0.2436 -0.4885 -3.0997
O -0.7948 -0.8789 2.0144
H 2.4924 2.1424 -0.4903
C 2.7429 0.1134 0.3504
H 0.9341 0.3982 1.5547
H 2.6891 2.1098 1.3158
H 3.2269 -0.3530 1.1941
C 0.6706 0.8773 -1.8896
C -3.2419 -1.7533 1.9806
H 1.6931 0.5721 -2.1209
C -1.3756 -0.7915 0.9574
H -2.6982 -2.6362 2.3070
C 1.3075 0.5563 0.5576
C 0.3116 0.3498 -0.5137
H -3.2331 -1.0181 2.7811
H -4.2588 -2.0092 1.7062
H 3.0111 -0.2957 -0.6119
C 2.4201 1.5702 0.4212
H -1.5588 -0.3640 -1.1442
C -0.8747 -0.2519 -0.3162
N -0.1654 0.5162 -3.0175
SMILES: COC(=O)/C=C(/CN)C1CC1

29
C14H12O2S
C -1.5188 0.0129 -0.4680
C 0.6034 1.8602 1.4196
H -0.7658 1.6617 -1.6903
S 1.8897 1.3005 -0.7096
H 1.6137 -2.9810 1.2691
C 1.3170 -3.1855 -0.8469
H 2.0478 -3.9742 -0.9558
C -0.9015 1.4234 -0.6362
C 0.3977 1.5779 0.0949
C 0.6113 -2.7306 -1.9545
O -2.6283 -0.6875 1.6058
C -2.0154 2.2694 -0.0227
C 2.7922 1.5701 0.7176
H -0.0544 -1.1904 1.5251
C 1.0731 -2.6262 0.4028
H -2.8052 2.4712 -0.7469
C 1.9797 1.8573 1.7766
H 2.3467 2.0632 2.7701
H -1.6631 3.2015 0.4078
H -0.2003 2.0555 2.1148
H 0.7878 -3.1643 -2.9286
C -0.5707 -1.1444 -0.5599
H 3.8669 1.5112 0.6995
C 0.1339 -1.6123 0.5485
H -2.2912 -0.0982 -1.2372
O -2.5610 1.4756 1.0432
C -2.2816 0.1613 0.8412
C -0.3275 -1.7162 -1.8077
H -0.8759 -1.3622 -2.6723
SMILES: O=C1OC[C@@H](c2cccs2)[C@H]1c1ccccc1

23
C8H8N4O2S
H 2.3143 1.9378 1.1158
N -2.3254 4.1466 -0.3799
S -2.8447 3.0847 0.7827
N -0.2324 -1.6525 0.4674
N -1.3876 2.4533 1.1164
C -0.5475 3.0782 0.3221
C 1.1662 -1.0937 -1.4086
H -0.4249 -4.2434 0.4058
H -0.9498 -4.8757 -1.1801
C 1.4826 0.1138 -0.8344
C 0.0831 -0.4617 1.0032
C 0.9326 0.4521 0.4113
H 1.5590 -1.4045 -2.3642
H -1.8228 -3.5240 -0.4049
H -0.3807 -0.2337 1.9546
O 0.0155 -3.1215 -1.2857
H 2.1451 0.8039 -1.3403
C -0.8531 -3.9906 -0.5613
C 0.2994 -1.9454 -0.7033
C 1.2438 1.7601 1.0646
N -1.0506 4.0333 -0.5302
O 0.7595 2.8747 0.2836
H 0.8184 1.8082 2.0656
SMILES: COc1ccc(COc2nnsn2)cn1